**Computed isomers (gas phase, 298.15 K, from a machine-learned potential, ±0.3 kcal/mol)**

C4H3ClO

isomer: ΔH relative to the lowest isomer listed (kcal/mol)
C#CCC(=O)Cl: 18.7
Clc1ccco1 (2-chlorofuran): 0.0
Clc1ccoc1: 0.5

C5H4F3NO

N#CC/C(O)=C\C(F)(F)F: 3.8
N#CC/C(O)=C/C(F)(F)F: 0.0

C5H9O5P

O=CC/C=C\COP(=O)(O)O: 0.0
O=CC/C=C/COP(=O)(O)O: 0.6

C12H18F3N3OS

CNCCO[C@@H]1CC[C@@](C)(C(F)(F)F)c2cnsc2N1: 0.0
CNCCO[C@@H]1CC[C@](C)(C(F)(F)F)c2cnsc2N1: 2.8

C12H21BrClN3O2Si

COC[Si](C)(C)[C@@H]1NCN[C@@H]2[C@H]1C[C@@]2(Br)N(O)C#CCl: 0.0
COC[Si](C)(C)[C@@H]1NCN[C@@H]2[C@@H]1C[C@@]2(Br)N(O)C#CCl: 9.3
COC[Si](C)(C)[C@@H]1NCN[C@@H]2[C@H]1C[C@]2(Br)N(O)C#CCl: 2.2
COC[Si](C)(C)[C@@H]1NCN[C@@H]2[C@@H]1C[C@]2(Br)N(O)C#CCl: 4.7

C15H19NO4

COC(=O)[C@@]1(NC(=O)c2ccccc2)C[C@@H](C)CCO1: 0.9
COC(=O)[C@@]1(NC(=O)c2ccccc2)C[C@H](C)CCO1: 0.0

C13H12N2O

C=C[C@@H](C=O)N/C=C/c1ccc(C#N)cc1: 0.0
C=C[C@@H](C=O)N/C=C\c1ccc(C#N)cc1: 1.8

C14H18OS

COc1ccc([C@@H]2C=CCC[C@H]2SC)cc1: 0.0
COc1ccc([C@@H]2C=CCC[C@@H]2SC)cc1: 1.0